# Computed electron affinities of radicals (isolated molecules, 298.15 K, ±2 kJ/mol)

radical: anion; electron affinity (kJ/mol)
- [CH2]C(=O)NCC(O)CO: [CH2-]C(=O)NCC(O)CO; 202
- CC(=O)[N]CC(O)CO: CC(=O)[N-]CC(O)CO; 313
- CC(=O)NCC([O])CO: CC(=O)NCC([O-])CO; 269
- CC(=O)NCC(O)C[O]: CC(=O)NCC(O)C[O-]; 295